Calculated enthalpies of homolysis (gas phase, 298.15 K, from a machine-learned potential, ±2 kJ/mol)

**CSC[N+](=O)[O-]**

bond: radicals formed; enthalpy of homolysis (kJ/mol)
- C-N: [CH2]SC + O=[N+][O-]; 217
- C-S: C[S] + [CH2][N+](=O)[O-]; 300
- C-S: [CH3] (methyl radical) + O=[N+]([O-])C[S]; 318
- C-H: CS[CH][N+](=O)[O-] + [H] (hydrogen atom); 371
- C-H: [CH2]SC[N+](=O)[O-] + [H] (hydrogen atom); 401

**CC(=O)N1CCC(F)CC1=O**

- C-C: [CH3] (methyl radical) + O=[C]N1CCC(F)CC1=O; 371
- C-H: CC(=O)N1[CH]CC(F)CC1=O + [H] (hydrogen atom); 396
- C-H: CC(=O)N1CCC(F)[CH]C1=O + [H] (hydrogen atom); 397
- C-N: C[C]=O (acetyl radical) + O=C1CC(F)CC[N]1; 400
- C-H: [CH2]C(=O)N1CCC(F)CC1=O + [H] (hydrogen atom); 409
- C-H: CC(=O)N1CC[C](F)CC1=O + [H] (hydrogen atom); 413
- C-H: CC(=O)N1C[CH]C(F)CC1=O + [H] (hydrogen atom); 419
- C-F: CC(=O)N1CC[CH]CC1=O + [F] (fluorine atom); 471